## Bond dissociation enthalpy by substituent, calculated (gas phase, 298.15 K, ±0.02 eV)

substituent: molecule, product, bond dissociation enthalpy (eV)
isopropyl: CC(=O)c1ccc(C(C)C)cc1, CC(=O)c1[c]cc(C(C)C)cc1 + [H], 4.968
fluoro: CC(=O)c1ccc(F)cc1, CC(=O)c1[c]cc(F)cc1 + [H], 4.863
formyl: CC(=O)c1ccc(C=O)cc1, CC(=O)c1[c]cc(C=O)cc1 + [H], 4.856
methoxycarbonyl: COC(=O)c1ccc(C(C)=O)cc1, COC(=O)c1c[c]c(C(C)=O)cc1 + [H], 4.862
carboxymethyl: CC(=O)c1ccc(CC(=O)O)cc1, CC(=O)c1[c]cc(CC(=O)O)cc1 + [H], 4.851
hydroxy: CC(=O)c1ccc(O)cc1, CC(=O)c1[c]cc(O)cc1 + [H], 4.852
methyl: CC(=O)c1ccc(C)cc1, CC(=O)c1[c]cc(C)cc1 + [H], 4.842
cyanomethyl: CC(=O)c1ccc(CC#N)cc1, CC(=O)c1[c]cc(CC#N)cc1 + [H], 4.902
4-fluorophenyl: CC(=O)c1ccc(-c2ccc(F)cc2)cc1, CC(=O)c1[c]cc(-c2ccc(F)cc2)cc1 + [H], 4.848
trifluoromethyl: CC(=O)c1ccc(C(F)(F)F)cc1, CC(=O)c1[c]cc(C(F)(F)F)cc1 + [H], 4.875
mercapto: CC(=O)c1ccc(S)cc1, CC(=O)c1[c]cc(S)cc1 + [H], 4.851
amino: CC(=O)c1ccc(N)cc1, CC(=O)c1[c]cc(N)cc1 + [H], 4.842